# Vibrations, computed (gas phase, harmonic)

## CCCC#CC=O, C6H8O

Vibrational wavenumbers, cm⁻¹: 16, 64, 109, 167, 203, 268, 340, 371, 480, 595, 764, 828, 869, 903, 998, 1048, 1105, 1128, 1162, 1260, 1297, 1367, 1380, 1419, 1425, 1476, 1498, 1509, 1516, 1723, 2281, 2987, 3040, 3041, 3048, 3085, 3092, 3117, 3126
Zero-point energy: 77.3 kcal/mol
Entropy at 298.15 K (vibrations below 60 cm^-1 counted as 60): 380.1 J/(mol K)
Rotational constants (GHz): 5.884, 1.140, 0.993

## CCCC#CCCl, C6H9Cl

Vibrational wavenumbers, cm⁻¹: 11, 50, 109, 162, 208, 272, 325, 363, 415, 548, 709, 742, 815, 875, 901, 927, 1051, 1105, 1129, 1177, 1204, 1261, 1296, 1298, 1370, 1379, 1423, 1484, 1488, 1497, 1508, 1515, 2317, 3038, 3041, 3046, 3082, 3090, 3095, 3115, 3124, 3150
Zero-point energy: 83.9 kcal/mol
Entropy at 298.15 K (vibrations below 60 cm^-1 counted as 60): 390.1 J/(mol K)
Rotational constants (GHz): 3.994, 0.891, 0.755

## CCCC#COC, C6H10O

Vibrational wavenumbers, cm⁻¹: 12, 74, 110, 156, 165, 244, 282, 329, 407, 490, 547, 701, 807, 872, 900, 1004, 1068, 1103, 1129, 1180, 1209, 1264, 1280, 1300, 1378, 1382, 1419, 1478, 1483, 1496, 1499, 1506, 1511, 1514, 2351, 3034, 3035, 3041, 3048, 3076, 3085, 3111, 3121, 3129, 3173
Zero-point energy: 92.2 kcal/mol
Entropy at 298.15 K (vibrations below 60 cm^-1 counted as 60): 388.9 J/(mol K)
Rotational constants (GHz): 5.985, 1.100, 0.997

## CCCC#CP(C)C, C7H13P

Vibrational wavenumbers, cm⁻¹: 7, 55, 76, 120, 173, 198, 208, 248, 259, 288, 322, 380, 419, 496, 573, 686, 724, 788, 831, 867, 893, 894, 927, 970, 1003, 1094, 1106, 1127, 1260, 1296, 1314, 1329, 1366, 1378, 1420, 1464, 1469, 1474, 1478, 1481, 1496, 1507, 1514, 2230, 3032, 3035, 3035, 3037, 3043, 3078, 3087, 3113, 3122, 3123, 3123, 3135, 3135
Zero-point energy: 113.4 kcal/mol
Entropy at 298.15 K (vibrations below 60 cm^-1 counted as 60): 436.8 J/(mol K)
Rotational constants (GHz): 3.033, 0.709, 0.668

## CN(C)C#CCC(F)F, C6H9F2N

Vibrational wavenumbers, cm⁻¹: 22, 52, 62, 131, 172, 213, 244, 296, 306, 323, 408, 471, 505, 570, 584, 732, 881, 959, 1071, 1075, 1103, 1126, 1158, 1170, 1180, 1250, 1259, 1317, 1382, 1405, 1439, 1446, 1466, 1472, 1492, 1504, 1507, 1526, 2323, 2996, 3000, 3057, 3098, 3099, 3100, 3115, 3149, 3152
Zero-point energy: 90.6 kcal/mol
Entropy at 298.15 K (vibrations below 60 cm^-1 counted as 60): 424.6 J/(mol K)
Rotational constants (GHz): 3.992, 0.598, 0.559